## Geometry of CC(=O)C/C=C\[C@H](O)B(O)O, C6H11BO4 (calculated, isolated molecules, Å, at the energy minimum)

22
C6H11BO4
H -1.7400 0.6521 2.0863
H 0.3691 1.9161 0.3363
H 1.8196 -3.0616 -1.7548
H 2.9339 -1.9092 -0.9681
H 1.6366 -1.3040 -1.9886
O -0.6536 0.2664 -1.6553
C -0.6911 1.6719 0.4584
H -1.1223 0.0522 -2.4653
O 0.1465 -2.8516 0.1355
H 1.4300 0.0656 0.1578
H -0.3194 -1.2381 2.3560
O -1.4136 2.8468 0.8556
C 0.9724 -2.0011 -0.1031
C 1.1509 -0.7787 0.7866
H -1.1256 3.1035 1.7334
C -0.0554 -0.4919 1.6192
H -2.7069 2.5115 -0.8229
B -1.2895 1.2406 -0.9480
H 2.0156 -0.9970 1.4233
C 1.9050 -2.0889 -1.2808
O -2.4104 1.8268 -1.4309
C -0.8518 0.5685 1.4695

Rotational constants (GHz): 1.772, 0.660, 0.550